Heats of reaction, computed (isolated molecules, 298.15 K, from a machine-learned potential, ±0.6 kcal/mol)

reaction	type	ΔH (kcal/mol)
C#CCCOP(=O)(O)O + hydrogen ([H][H]) -> C=CCCOP(=O)(O)O	hydrogenation of the C#C bond to C=C	-39.6
C#CCOP(=O)(O)O + hydrogen ([H][H]) -> C=CCOP(=O)(O)O	hydrogenation of the C#C bond to C=C	-43.5
C=CCCOP(=O)(O)O + chlorine (ClCl) -> C=CCC(Cl)OP(=O)(O)O + hydrogen chloride (Cl)	chlorination of a saturated carbon	-31.6
CC#CCOP(=O)(O)O + methane (C) -> propyne (C#CC) + CCOP(=O)(O)O	exchange of groups with methane	2.1
CC(=O)CCOP(=O)(O)O + hydrogen cyanide (C#N) -> CC(O)(C#N)CCOP(=O)(O)O	addition of hydrogen cyanide to the carbonyl group	-9.5
CC(=O)COP(=O)(O)O + water (O) -> CC(=O)CO + phosphoric acid (O=P(O)(O)O)	hydrolysis of the phosphate	3.1
CC(C)(C)COP(=O)(O)O + water (O) -> CC(C)(C)CO + phosphoric acid (O=P(O)(O)O)	hydrolysis of the phosphate	4.1
CC(C)COP(=O)(O)O + water (O) -> CC(C)CO + phosphoric acid (O=P(O)(O)O)	hydrolysis of the phosphate	3.9